# Acidities of NCC1CC(F)CO1, computed (gas phase, 298.15 K, from a machine-learned potential, ±1.9 kJ/mol)

ion formed: atom; deprotonation enthalpy (kJ/mol)
[NH-]CC1CC(F)CO1: N; 1627